Tautomers, computed (gas phase, 298.15 K, machine-learned potential, ±1.9 kJ/mol)

tautomer A	tautomer B	ΔH (A to B) (kJ/mol)	ΔG (A to B) (kJ/mol)	B at equilibrium (%)
C#CC(O)C(=O)CC#CC	C#CC(=O)C(O)CC#CC	-3	-2	72
C#CC(O)C(=O)CC#CC	C#CC(O)=C(O)CC#CC	17	14	<1
C#CC(O)C(=O)CC#CC	C#CC(O)C(O)=CC#CC	23	22	<1
C#CC(O)C(=O)CC(=C)C	C#CC(O)C(O)=CC(=C)C	39	39	<1
C#CC(O)C(=O)CC(=C)C	C#CC(=O)C(O)=CC(C)C	-27	-24	>99
C#CC(O)C(=O)CC(=C)C	C#CC(O)C(=O)C=C(C)C	-15	-17	>99
C#CC(O)C(=O)CC(=C)C	C#CC(O)=C(O)CC(=C)C	13	11	1
C#CC(O)C(C)=O	C#CC(O)C(=C)O	54	57	<1
C#CC(O)C(C)=O	C#CC(=O)C(C)O	3	5	14
C#CCC(=O)C(O)c1ccc(F)cc1	C#CCC(O)C(=O)c1ccc(F)cc1	-8	-7	94
C#CCC(=O)C(O)c1ccc(F)cc1	C#CCC(O)=C(O)c1ccc(F)cc1	31	31	<1
C#CCC(=O)C(O)c1ccc(F)cc1	C#CC=C(O)C(O)c1ccc(F)cc1	23	23	<1